**Computed conformers (isolated molecules, atoms numbered as in the SMILES, hydrogens last, machine-learned potential, ±0.4 kJ/mol)**

**CC(=O)[C@H](/C=C/C1CC1)[P@@](C)c1nn(C(=O)O)nc1OC(=O)O**

conformer	shape	energy above the lowest (kJ/mol)
1	C1-C2-C4-C5 -92°; C2-C4-C5-C6 125°; C5-C6-C7-C8 -145°; C2-C4-P10-C11 -158°; C4-P10-C12-N13 -24°; hydrogen bond O17-H···N18 2.01 Å	0.00
2	C1-C2-C4-C5 -79°; C2-C4-C5-C6 -52°; C5-C6-C7-C8 -146°; C2-C4-P10-C11 -163°; C4-P10-C12-N13 -26°; hydrogen bond O17-H···N18 2.00 Å	0.09
3	C1-C2-C4-C5 -64°; C2-C4-C5-C6 -31°; C5-C6-C7-C8 -89°; C2-C4-P10-C11 76°; C4-P10-C12-N13 -79°; hydrogen bond O17-H···N13 1.98 Å	6.71
4	C1-C2-C4-C5 -89°; C2-C4-C5-C6 -47°; C5-C6-C7-C8 145°; C2-C4-P10-C11 178°; C4-P10-C12-N13 -130°; hydrogen bond O17-H···N13 1.98 Å	9.09
5	C1-C2-C4-C5 -84°; C2-C4-C5-C6 -48°; C5-C6-C7-C8 146°; C2-C4-P10-C11 -170°; C4-P10-C12-N13 17°; hydrogen bond O17-H···N13 1.99 Å	13.43

**CC(=O)[C@H](/C=C\C1CC1)[P@@](C)c1nn(C(=O)O)nc1OC(=O)O**

conformer	shape	energy above the lowest (kJ/mol)
1	C1-C2-C4-C5 -46°; C2-C4-C5-C6 -52°; C5-C6-C7-C8 -153°; C2-C4-P10-C11 -169°; C4-P10-C12-N13 -34°; hydrogen bond O17-H···N18 2.00 Å	0.00
2	C1-C2-C4-C5 -59°; C2-C4-C5-C6 -54°; C5-C6-C7-C8 -151°; C2-C4-P10-C11 -166°; C4-P10-C12-N13 -30°; hydrogen bond O17-H···N18 2.00 Å	0.71
3	C1-C2-C4-C5 -55°; C2-C4-C5-C6 -37°; C5-C6-C7-C8 -151°; C2-C4-P10-C11 78°; C4-P10-C12-N13 -81°; hydrogen bond O17-H···N13 1.97 Å	2.18
4	C1-C2-C4-C5 -44°; C2-C4-C5-C6 -52°; C5-C6-C7-C8 -152°; C2-C4-P10-C11 -169°; C4-P10-C12-N13 -34°; hydrogen bond O17-H···N13 1.98 Å	4.23
5	C1-C2-C4-C5 -144°; C2-C4-C5-C6 139°; C5-C6-C7-C8 -140°; C2-C4-P10-C11 83°; C4-P10-C12-N13 -78°	8.67

**CC(=O)[C@H](/C=C/[C@H]1CCNC1)N(C#N)[C@H]1OCCC[C@H]1C=O**

conformer	shape	energy above the lowest (kJ/mol)
1	C1-C2-C4-C5 -96°; C2-C4-C5-C6 118°; C5-C6-C7-C8 8°; C2-C4-N12-C13 141°; C4-N12-C15-O16 31°; N12 on C15 equatorial; C21 on C20 axial	0.00
2	C1-C2-C4-C5 89°; C2-C4-C5-C6 -1°; C5-C6-C7-C8 -104°; C2-C4-N12-C13 -56°; C4-N12-C15-O16 68°; N12 on C15 axial; C21 on C20 equatorial	5.79
3	C1-C2-C4-C5 60°; C2-C4-C5-C6 114°; C5-C6-C7-C8 125°; C2-C4-N12-C13 161°; C4-N12-C15-O16 176°; N12 on C15 equatorial; C21 on C20 axial	9.38
4	C1-C2-C4-C5 -78°; C2-C4-C5-C6 -15°; C5-C6-C7-C8 -127°; C2-C4-N12-C13 -73°; C4-N12-C15-O16 90°; N12 on C15 equatorial; C21 on C20 axial	11.05
5	C1-C2-C4-C5 -150°; C2-C4-C5-C6 141°; C5-C6-C7-C8 -125°; C2-C4-N12-C13 -82°; C4-N12-C15-O16 152°; N12 on C15 equatorial; C21 on C20 axial	16.47